# Enthalpies of isomers (computed, gas phase, 298.15 K, ±0.19 kcal/mol)

## C9H14

isomer,relative enthalpy (kcal/mol)
C1C[C@H]2[C@@H](C1)[C@@H]2C1CC1,0.0
C1C[C@H]2[C@@H](C1)[C@H]2C1CC1,3.0

## C5H10Si

isomer,relative enthalpy (kcal/mol)
C=C/C=C/C[SiH3],0.0
C=C/C=C\C[SiH3],0.8

## C9H14O3

isomer,relative enthalpy (kcal/mol)
O=C(O)C/C(=C\CCO)C1CC1,0.0
O=C(O)C/C(=C/CCO)C1CC1,2.5